Tautomers (calculated, isolated molecules, 298.15 K, ±3 kJ/mol):

{"tautomer_a": "Nc1ccc(Cc2ccccc2)cn1", "tautomer_b": "N=c1ccc(Cc2ccccc2)c[nH]1", "delta_h_a_to_b_kj_per_mol": 57, "delta_g_a_to_b_kj_per_mol": 56, "b_at_equilibrium": "<1"}
{"tautomer_a": "O=C1CC(c2ccccc2)CCN1F", "tautomer_b": "OC1=CC(c2ccccc2)CCN1F", "delta_h_a_to_b_kj_per_mol": 59, "delta_g_a_to_b_kj_per_mol": 59, "b_at_equilibrium": "<1"}
{"tautomer_a": "CSC1CC(C(N)=O)CO1", "tautomer_b": "CSC1CC(C(=N)O)CO1", "delta_h_a_to_b_kj_per_mol": 55, "delta_g_a_to_b_kj_per_mol": 56, "b_at_equilibrium": "<1"}
{"tautomer_a": "CSC1CC(C(N)=O)CO1", "tautomer_b": "CSC1CC(=C(N)O)CO1", "delta_h_a_to_b_kj_per_mol": 101, "delta_g_a_to_b_kj_per_mol": 98, "b_at_equilibrium": "<1"}
{"tautomer_a": "COC(=O)C(O)C(=O)OCC(F)(F)F", "tautomer_b": "COC(O)=C(O)C(=O)OCC(F)(F)F", "delta_h_a_to_b_kj_per_mol": 57, "delta_g_a_to_b_kj_per_mol": 58, "b_at_equilibrium": "<1"}
{"tautomer_a": "COC(=O)C(O)C(=O)OCC(F)(F)F", "tautomer_b": "COC(=O)C(=O)C(O)OCC(F)(F)F", "delta_h_a_to_b_kj_per_mol": 73, "delta_g_a_to_b_kj_per_mol": 72, "b_at_equilibrium": "<1"}
{"tautomer_a": "COC(=O)C(O)C(=O)OCC(F)(F)F", "tautomer_b": "COC(=O)C(O)=C(O)OCC(F)(F)F", "delta_h_a_to_b_kj_per_mol": 59, "delta_g_a_to_b_kj_per_mol": 60, "b_at_equilibrium": "<1"}
{"tautomer_a": "COC(=O)C(O)C(=O)OCC(F)(F)F", "tautomer_b": "COC(O)C(=O)C(=O)OCC(F)(F)F", "delta_h_a_to_b_kj_per_mol": 82, "delta_g_a_to_b_kj_per_mol": 80, "b_at_equilibrium": "<1"}